**Bond strengths, computed (gas phase, 298.15 K, from a machine-learned potential, ±3 kJ/mol)**

O=C(O)CC(=O)Nc1cccc(C2CC2)c1:

bond: radicals formed; bond dissociation enthalpy (kJ/mol)
C-C: [CH2]C(=O)O + O=[C]Nc1cccc(C2CC2)c1; 350
C-N: O=[C]CC(=O)O + [NH]c1cccc(C2CC2)c1; 364
C-C: O=[C]O + [CH2]C(=O)Nc1cccc(C2CC2)c1; 373
C-H: O=C(O)[CH]C(=O)Nc1cccc(C2CC2)c1 + [H]; 385
N-H: O=C(O)CC(=O)[N]c1cccc(C2CC2)c1 + [H]; 407
C-H: O=C(O)CC(=O)Nc1cccc([C]2CC2)c1 + [H]; 410
C-H: O=C(O)CC(=O)Nc1cccc(C2[CH]C2)c1 + [H]; 452
C-O: O=[C]CC(=O)Nc1cccc(C2CC2)c1 + [OH]; 462
O-H: [O]C(=O)CC(=O)Nc1cccc(C2CC2)c1 + [H]; 466
C-H: O=C(O)CC(=O)Nc1c[c]cc(C2CC2)c1 + [H]; 470
C-C: O=C(O)CC(=O)Nc1c[c]ccc1 + [CH]1CC1; 471
C-H: O=C(O)CC(=O)Nc1cc[c]c(C2CC2)c1 + [H]; 472
C-N: [NH]C(=O)CC(=O)O + [c]1cccc(C2CC2)c1; 472
C-H: O=C(O)CC(=O)Nc1[c]c(C2CC2)ccc1 + [H]; 473
C-H: O=C(O)CC(=O)Nc1[c]ccc(C2CC2)c1 + [H]; 476

O=C(O)CC(=O)Nc1cccc(CO)c1:

C-O: [CH2]c1cccc(NC(=O)CC(=O)O)c1 + [OH]; 341
C-H: O=C(O)CC(=O)Nc1cccc([CH]O)c1 + [H]; 349
C-C: [CH2]C(=O)O + O=[C]Nc1cccc(CO)c1; 352
C-N: O=[C]CC(=O)O + [NH]c1cccc(CO)c1; 365
C-C: O=[C]O + [CH2]C(=O)Nc1cccc(CO)c1; 374
C-H: O=C(O)[CH]C(=O)Nc1cccc(CO)c1 + [H]; 386
N-H: O=C(O)CC(=O)[N]c1cccc(CO)c1 + [H]; 411
C-C: O=C(O)CC(=O)Nc1c[c]ccc1 + [CH2]O; 415
O-H: [O]Cc1cccc(NC(=O)CC(=O)O)c1 + [H]; 439
C-O: O=[C]CC(=O)Nc1cccc(CO)c1 + [OH]; 463
O-H: [O]C(=O)CC(=O)Nc1cccc(CO)c1 + [H]; 469
C-H: O=C(O)CC(=O)Nc1c[c]cc(CO)c1 + [H]; 471
C-N: [NH]C(=O)CC(=O)O + OCc1c[c]ccc1; 473
C-H: O=C(O)CC(=O)Nc1[c]c(CO)ccc1 + [H]; 474
C-H: O=C(O)CC(=O)Nc1[c]ccc(CO)c1 + [H]; 476
C-H: O=C(O)CC(=O)Nc1cc[c]c(CO)c1 + [H]; 478

O=C(O)CC(=O)Nc1cccc(F)c1:

C-C: [CH2]C(=O)O + O=[C]Nc1cccc(F)c1; 354
C-N: O=[C]CC(=O)O + [NH]c1cccc(F)c1; 367
C-C: O=[C]O + [CH2]C(=O)Nc1cccc(F)c1; 374
C-H: O=C(O)[CH]C(=O)Nc1cccc(F)c1 + [H]; 387
N-H: O=C(O)CC(=O)[N]c1cccc(F)c1 + [H]; 415
C-O: O=[C]CC(=O)Nc1cccc(F)c1 + [OH]; 463
O-H: [O]C(=O)CC(=O)Nc1cccc(F)c1 + [H]; 469
C-N: [NH]C(=O)CC(=O)O + Fc1c[c]ccc1; 473
C-H: O=C(O)CC(=O)Nc1c[c]cc(F)c1 + [H]; 474
C-H: O=C(O)CC(=O)Nc1[c]ccc(F)c1 + [H]; 479
C-H: O=C(O)CC(=O)Nc1[c]c(F)ccc1 + [H]; 484
C-H: O=C(O)CC(=O)Nc1cc[c]c(F)c1 + [H]; 485
C-F: O=C(O)CC(=O)Nc1c[c]ccc1 + [F]; 530